## Calculated electron affinities of radicals (isolated molecules, 298.15 K, ±0.5 kcal/mol)

radical	anion	electron affinity (kcal/mol)
C=CCOC(=O)[CH]Cl	C=CCOC(=O)[CH-]Cl	45.9
[NH]C(=O)CC=CCC=O	[NH-]C(=O)CC=CCC=O	71.9
NC(=O)[CH]C=CCC=O	NC(=O)[CH-]C=CCC=O	43.6
NC(=O)CC=C[CH]C=O	NC(=O)CC=C[CH-]C=O	56.0